Enthalpies of isomers of C12H9NO3S (computed, gas phase, 298.15 K, ±3 kJ/mol):

isomer: ΔH relative to the lowest isomer listed (kJ/mol)
O=[N+]([O-])c1ccc(-c2ccc([C@@H]3CO3)s2)cc1: 383
C#Cc1occc1NS(=O)(=O)c1ccccc1: 270
CS(=O)(=O)c1cccc2cc3conc3cc12: 207
CS(=O)(=O)c1cc(C#N)oc1-c1ccccc1: 128
O=Cc1ccc(S(=O)(=O)c2ccccc2)nc1: 100
O=C1NC(=O)[C@@H](c2cccs2)[C@@H]1c1ccco1: 0